Calculated bond dissociation enthalpies (isolated molecules, 298.15 K, ±0.5 kcal/mol)

C#CCC(O)C(O)CC:

bond: radicals formed; bond dissociation enthalpy (kcal/mol)
- C-C: [C]#C + [CH2]C(O)C(O)CC; 126.7
- C-C: C#C[CH2] + CCC(O)[CH]O; 76.2
- C-O: C#CC[CH]C(O)CC + hydroxyl radical ([OH]); 98.8
- C-C: C#CC[CH]O + CC[CH]O; 86.2
- C-O: C#CCC(O)[CH]CC + hydroxyl radical ([OH]); 98.0
- C-C: C#CCC(O)[CH]O + ethyl radical ([CH2]C); 86.2
- C-C: C#CCC(O)C([CH2])O + methyl radical ([CH3]); 90.9
- C-H: [C]#CCC(O)C(O)CC + hydrogen atom ([H]); 133.1
- C-H: C#C[CH]C(O)C(O)CC + hydrogen atom ([H]); 91.3
- C-H: C#CC[C](O)C(O)CC + hydrogen atom ([H]); 95.2
- O-H: C#CCC([O])C(O)CC + hydrogen atom ([H]); 107.8
- C-H: C#CCC(O)[C](O)CC + hydrogen atom ([H]); 94.7
- O-H: C#CCC(O)C([O])CC + hydrogen atom ([H]); 107.2
- C-H: C#CCC(O)C(O)[CH]C + hydrogen atom ([H]); 100.0
- C-H: C#CCC(O)C(O)C[CH2] + hydrogen atom ([H]); 101.4

C=C(C)C(O)C(C)O:

- C-C: C=[C]C(O)C(C)O + methyl radical ([CH3]); 100.4
- C-C: C=[C]C + CC(O)[CH]O; 96.5
- C-O: C=C(C)[CH]C(C)O + hydroxyl radical ([OH]); 85.5
- C-C: C=C(C)[CH]O + C[CH]O; 71.6
- C-C: C=C(C)C(O)[CH]O + methyl radical ([CH3]); 88.0
- C-O: C=C(C)C(O)[CH]C + hydroxyl radical ([OH]); 97.7
- C-H: [CH]=C(C)C(O)C(C)O + hydrogen atom ([H]); 112.1
- C-H: [CH2]C(=C)C(O)C(C)O + hydrogen atom ([H]); 88.6
- C-H: C=C(C)[C](O)C(C)O + hydrogen atom ([H]); 82.7
- O-H: C=C(C)C([O])C(C)O + hydrogen atom ([H]); 106.5
- C-H: C=C(C)C(O)[C](C)O + hydrogen atom ([H]); 93.6
- C-H: [CH2]C(O)C(O)C(=C)C + hydrogen atom ([H]); 102.9
- O-H: C=C(C)C(O)C(C)[O] + hydrogen atom ([H]); 106.5

C=CC(O)C(C)O:

- C-C: vinyl radical ([CH]=C) + CC(O)[CH]O; 98.6
- C-O: C=C[CH]C(C)O + hydroxyl radical ([OH]); 84.1
- C-C: C=C[CH]O + C[CH]O; 69.9
- C-C: C=CC(O)[CH]O + methyl radical ([CH3]); 87.8
- C-O: C=CC(O)[CH]C + hydroxyl radical ([OH]); 98.0
- C-H: [CH]=CC(O)C(C)O + hydrogen atom ([H]); 111.2
- C-H: C=[C]C(O)C(C)O + hydrogen atom ([H]); 109.1
- C-H: C=C[C](O)C(C)O + hydrogen atom ([H]); 83.8
- O-H: C=CC([O])C(C)O + hydrogen atom ([H]); 106.9
- C-H: C=CC(O)[C](C)O + hydrogen atom ([H]); 94.0
- C-H: [CH2]C(O)C(O)C=C + hydrogen atom ([H]); 102.8
- O-H: C=CC(O)C(C)[O] + hydrogen atom ([H]); 107.9

C=CCC(O)C(C)O:

- C-C: vinyl radical ([CH]=C) + [CH2]C(O)C(C)O; 102.2
- C-C: allyl radical ([CH2]C=C) + CC(O)[CH]O; 74.3
- C-O: C=CC[CH]C(C)O + hydroxyl radical ([OH]); 98.4
- C-C: C=CC[CH]O + C[CH]O; 84.9
- C-C: C=CCC(O)[CH]O + methyl radical ([CH3]); 87.3
- C-O: C=CCC(O)[CH]C + hydroxyl radical ([OH]); 97.8
- C-H: [CH]=CCC(O)C(C)O + hydrogen atom ([H]); 111.7
- C-H: C=[C]CC(O)C(C)O + hydrogen atom ([H]); 108.0
- C-H: C=C[CH]C(O)C(C)O + hydrogen atom ([H]); 87.8
- C-H: C=CC[C](O)C(C)O + hydrogen atom ([H]); 95.4
- O-H: C=CCC([O])C(C)O + hydrogen atom ([H]); 107.9
- C-H: C=CCC(O)[C](C)O + hydrogen atom ([H]); 94.3
- C-H: [CH2]C(O)C(O)CC=C + hydrogen atom ([H]); 102.6
- O-H: C=CCC(O)C(C)[O] + hydrogen atom ([H]); 107.2

CC#CC(O)C(C)O:

- C-C: methyl radical ([CH3]) + [C]#CC(O)C(C)O; 125.4
- C-C: [C]#CC + CC(O)[CH]O; 120.9
- C-O: CC#C[CH]C(C)O + hydroxyl radical ([OH]); 85.0
- C-C: CC#C[CH]O + C[CH]O; 74.2
- C-C: CC#CC(O)[CH]O + methyl radical ([CH3]); 89.0
- C-O: CC#CC(O)[CH]C + hydroxyl radical ([OH]); 98.6
- C-H: [CH2]C#CC(O)C(C)O + hydrogen atom ([H]); 91.5
- C-H: CC#C[C](O)C(C)O + hydrogen atom ([H]); 85.6
- O-H: CC#CC([O])C(C)O + hydrogen atom ([H]); 106.9
- C-H: CC#CC(O)[C](C)O + hydrogen atom ([H]); 94.4
- C-H: [CH2]C(O)C(O)C#CC + hydrogen atom ([H]); 102.7
- O-H: CC#CC(O)C(C)[O] + hydrogen atom ([H]); 107.5

CC#CC(O)C(O)CO:

- C-C: methyl radical ([CH3]) + [C]#CC(O)C(O)CO; 126.0
- C-C: [C]#CC + O[CH]C(O)CO; 117.6
- C-O: CC#C[CH]C(O)CO + hydroxyl radical ([OH]); 84.4
- C-C: CC#C[CH]O + O[CH]CO; 73.5
- C-O: CC#CC(O)[CH]CO + hydroxyl radical ([OH]); 99.4
- C-C: CC#CC(O)[CH]O + [CH2]O; 86.6
- C-O: [CH2]C(O)C(O)C#CC + hydroxyl radical ([OH]); 96.2
- C-H: [CH2]C#CC(O)C(O)CO + hydrogen atom ([H]); 91.4
- C-H: CC#C[C](O)C(O)CO + hydrogen atom ([H]); 85.6
- O-H: CC#CC([O])C(O)CO + hydrogen atom ([H]); 106.0
- C-H: CC#CC(O)[C](O)CO + hydrogen atom ([H]); 96.3
- O-H: CC#CC(O)C([O])CO + hydrogen atom ([H]); 108.8
- C-H: CC#CC(O)C(O)[CH]O + hydrogen atom ([H]); 95.1
- O-H: CC#CC(O)C(O)C[O] + hydrogen atom ([H]); 106.3

CC(=O)OC(O)C(C)O:

- C-C: methyl radical ([CH3]) + CC(O)C(O)O[C]=O; 95.1
- C-O: acetyl radical (C[C]=O) + CC(O)C([O])O; 98.5
- C-O: CC([O])=O + CC(O)[CH]O; 94.7
- C-O: CC(=O)O[CH]C(C)O + hydroxyl radical ([OH]); 103.8
- C-C: CC(=O)O[CH]O + C[CH]O; 88.9
- C-C: CC(=O)OC(O)[CH]O + methyl radical ([CH3]); 87.9
- C-O: C[CH]C(O)OC(C)=O + hydroxyl radical ([OH]); 98.0
- C-H: [CH2]C(=O)OC(O)C(C)O + hydrogen atom ([H]); 98.6
- C-H: CC(=O)O[C](O)C(C)O + hydrogen atom ([H]); 99.2
- O-H: CC(=O)OC([O])C(C)O + hydrogen atom ([H]); 108.6
- C-H: C[C](O)C(O)OC(C)=O + hydrogen atom ([H]); 94.1
- C-H: [CH2]C(O)C(O)OC(C)=O + hydrogen atom ([H]); 103.0
- O-H: CC(=O)OC(O)C(C)[O] + hydrogen atom ([H]); 108.4

CC(=O)OCC(O)CO:

- C-C: methyl radical ([CH3]) + O=[C]OCC(O)CO; 96.0
- C-O: acetyl radical (C[C]=O) + [O]CC(O)CO; 100.8
- C-O: CC([O])=O + [CH2]C(O)CO; 91.7
- C-C: [CH2]OC(C)=O + O[CH]CO; 88.5
- C-O: CC(=O)OC[CH]CO + hydroxyl radical ([OH]); 97.9
- C-C: CC(=O)OC[CH]O + [CH2]O; 83.2
- C-O: [CH2]C(O)COC(C)=O + hydroxyl radical ([OH]); 98.4
- C-H: [CH2]C(=O)OCC(O)CO + hydrogen atom ([H]); 98.6
- C-H: CC(=O)O[CH]C(O)CO + hydrogen atom ([H]); 101.8
- C-H: CC(=O)OC[C](O)CO + hydrogen atom ([H]); 94.2
- O-H: CC(=O)OCC([O])CO + hydrogen atom ([H]); 109.3
- C-H: CC(=O)OCC(O)[CH]O + hydrogen atom ([H]); 96.3
- O-H: CC(=O)OCC(O)C[O] + hydrogen atom ([H]); 108.0